**Reaction thermochemistry (computed, isolated molecules, 298.15 K, from a machine-learned potential, ±3 kJ/mol)**

reaction	heat of reaction (kJ/mol)	ΔG (kJ/mol)	log10 K
acetamide, CC(N)=O + COC(=O)CC(=O)OC = COC(=O)CC(=O)OCC(N)=O + methane, C	-28.2	-9.2	1.6
methanol, CO + NC(=O)COC(=O)CC(=O)O = COC(=O)CC(=O)OCC(N)=O + water, O	-23.3	-17.7	3.1
O=C(CC(=O)OCC1CC1)OCCl + hydrogen chloride, Cl = COC(=O)CC(=O)OCC1CC1 + chlorine, ClCl	117.1	114.5	-20.1
COC(=O)CC(=O)O + hydroxymethylcyclopropane, OCC1CC1 = COC(=O)CC(=O)OCC1CC1 + water, O	-16.5	-10.2	1.8
methanol, CO + O=C(O)CC(=O)OCCl = COC(=O)CC(=O)OCCl + water, O	-21.1	-15.5	2.7
COC(=O)CC(=O)OC(Cl)Cl + hydrogen chloride, Cl = COC(=O)CC(=O)OCCl + chlorine, ClCl	105.5	102.0	-17.9
CC(=O)OCF + methyl acetate, COC(C)=O = COC(=O)CC(=O)OCF + methane, C	5.1	18.2	-3.2
COC(=O)CC(=O)O + OCF = COC(=O)CC(=O)OCF + water, O	2.7	6.4	-1.1
COC(=O)CC(=O)OC=O + hydrogen, [H][H] = COC(=O)CC(=O)OCO	-63.4	-24.7	4.3
CC(=O)OCO + methyl acetate, COC(C)=O = COC(=O)CC(=O)OCO + methane, C	4.4	17.8	-3.1
acetic acid, CC(=O)O + COC(=O)CC(=O)OCO = COC(=O)CC(=O)OCOC(C)=O + water, O	5.1	12.8	-2.2
CC(=O)OCOC(C)=O + methyl acetate, COC(C)=O = COC(=O)CC(=O)OCOC(C)=O + methane, C	2.2	18.0	-3.2